Geometry and vibrations of C=CCCC(O)(O)S(C)(=O)=O, C6H12O4S (computed, isolated molecules, Å, at the energy minimum):

23
C=CCCC(O)(O)S(C)(=O)=O C6H12O4S
C 0.0306 -3.0987 0.9609
C -0.2243 -1.9344 1.5608
C 0.7756 -0.8303 1.7255
C 0.3930 0.4684 1.0074
C 0.3972 0.3230 -0.5032
O 1.6408 -0.1334 -0.9038
O -0.6536 -0.4492 -1.0079
S 0.1742 1.9526 -1.3445
C -1.5692 2.1778 -1.4837
O 0.7148 1.7545 -2.6635
O 0.7001 2.9858 -0.5018
H 1.0095 -3.3110 0.5507
H -0.7252 -3.8664 0.8763
H -1.2181 -1.7528 1.9591
H 1.7526 -1.1603 1.3755
H 0.8701 -0.5985 2.7882
H -0.6000 0.7991 1.3176
H 1.1002 1.2527 1.2681
H 1.7061 0.0165 -1.8582
H -0.5970 -1.3172 -0.5862
H -1.6884 3.1571 -1.9420
H -1.9828 1.3933 -2.1060
H -2.0063 2.1715 -0.4893

Frequencies (harmonic, cm-1): 44, 60, 99, 140, 154, 195, 235, 249, 282, 302, 329, 357, 390, 414, 430, 442, 487, 519, 555, 572, 659, 721, 789, 846, 909, 938, 954, 965, 976, 988, 1032, 1056, 1073, 1149, 1173, 1207, 1254, 1278, 1324, 1341, 1349, 1366, 1367, 1381, 1447, 1455, 1460, 1463, 1483, 1495, 1688, 3046, 3057, 3069, 3107, 3128, 3138, 3146, 3168, 3201, 3238, 3714, 3717
Zero-point energy: 487.9 kJ/mol
Entropy at 298.15 K (vibrations below 60 cm^-1 counted as 60): 457.0 J/(mol K)
Rotational constants (GHz): 1.973, 0.593, 0.580